Computed conformers of O/N=C/[C@H]1CCC[C@H]2CCCCCC[C@H]21 (isolated molecules, atoms numbered as in the SMILES, hydrogens last, machine-learned potential, ±0.1 kcal/mol)

conformer: shape | ΔE (kcal/mol)
1: H16-O1-N2-C3 -179°; N2-C3-C4-C5 -10°; C3 on C4 equatorial; C9 on C8 equatorial; C14 on C15 axial | 0.00
2: H16-O1-N2-C3 179°; N2-C3-C4-C5 123°; C3 on C4 equatorial; C9 on C8 equatorial; C14 on C15 axial | 0.36
3: H16-O1-N2-C3 -179°; N2-C3-C4-C5 -139°; C3 on C4 equatorial; C9 on C8 equatorial; C14 on C15 axial | 1.12